Calculated enthalpies of isomers of C7H12ClPS (gas phase, 298.15 K, ±0.009 eV)

isomer                    relative enthalpy (eV)
C=C[C@@H](Cl)S/C=C/P(C)C  0.000
C=C[C@@H](Cl)S/C=C\P(C)C  0.012